Proton affinities, calculated (gas phase, 298.15 K, from a machine-learned potential, ±2 kJ/mol):

O=C1CC(=O)N(C2CO2)C(=O)N1:

ion formed,atom,proton affinity (kJ/mol)
O=C1CC(=O)N(C2CO2)C(=[OH+])N1,O,837.4
O=C1CC(=[OH+])N(C2CO2)C(=O)N1,O,833.4
O=C1CC(=[OH+])NC(=O)N1C1CO1,O,795.7

c1ccc2cc3scnc3cc2c1:

ion formed,atom,proton affinity (kJ/mol)
c1ccc2cc3sc[nH+]c3cc2c1,N,923.1

SC1CCCC(Cc2ccccc2)C1:

ion formed,atom,proton affinity (kJ/mol)
[SH2+]C1CCCC(Cc2ccccc2)C1,S,825.6

CN(Cc1ccccc1)C(=O)CC(N)=O:

ion formed,atom,proton affinity (kJ/mol)
CN(Cc1ccccc1)C(=[OH+])CC(N)=O,O,955.2

CC1CCC2CSC2C1:

ion formed,atom,proton affinity (kJ/mol)
CC1CCC2C[SH+]C2C1,S,860.0

COC(=O)C[Si](C)(C)c1cncc(O)c1O:

ion formed,atom,proton affinity (kJ/mol)
COC(=O)C[Si](C)(C)c1c[nH+]cc(O)c1O,N,1005.7
COC(=[OH+])C[Si](C)(C)c1cncc(O)c1O,O,898.0
C[OH+]C(=O)C[Si](C)(C)c1cncc(O)c1O,O,825.8
COC(=O)C[Si](C)(C)c1cncc([OH2+])c1O,O,801.7

CC(CO)c1ccc(N)cc1:

ion formed,atom,proton affinity (kJ/mol)
CC(CO)c1ccc([NH3+])cc1,N,890.6
CC(C[OH2+])c1ccc(N)cc1,O,833.9

Nc1csc(C2CC2)n1:

ion formed,atom,proton affinity (kJ/mol)
Nc1csc(C2CC2)[nH+]1,N,934.3
[NH3+]c1csc(C2CC2)n1,N,881.2